Bond dissociation enthalpy by substituent, calculated (isolated molecules, 298.15 K, ±2 kJ/mol):

substituent      molecule                        product                                  bond dissociation enthalpy (kJ/mol)
ethynyl          C#CCOC(=O)C(N)NC(C)=O           C#C[CH2] + CC(=O)NC(N)C([O])=O           310.2
vinyl            C=CCOC(=O)C(N)NC(C)=O           [CH2]C=C + CC(=O)NC(N)C([O])=O           311.3
phenyl           CC(=O)NC(N)C(=O)OCc1ccccc1      CC(=O)NC(N)C([O])=O + [CH2]c1ccccc1      322.8
methylthio       CSCOC(=O)C(N)NC(C)=O            [CH2]SC + CC(=O)NC(N)C([O])=O            343.7
acetyl           CC(=O)COC(=O)C(N)NC(C)=O        [CH2]C(C)=O + CC(=O)NC(N)C([O])=O        345.2
carboxy          CC(=O)NC(N)C(=O)OCC(=O)O        CC(=O)NC(N)C([O])=O + [CH2]C(=O)O        351.9
chloro           CC(=O)NC(N)C(=O)OCCl            CC(=O)NC(N)C([O])=O + [CH2]Cl            360.4
acetamido        CC(=O)NCOC(=O)C(N)NC(C)=O       [CH2]NC(C)=O + CC(=O)NC(N)C([O])=O       367.8
nitro            CC(=O)NC(N)C(=O)OC[N+](=O)[O-]  CC(=O)NC(N)C([O])=O + [CH2][N+](=O)[O-]  368.9
trifluoromethyl  CC(=O)NC(N)C(=O)OCC(F)(F)F      CC(=O)NC(N)C([O])=O + [CH2]C(F)(F)F      370.1
methyl           CCOC(=O)C(N)NC(C)=O             [CH2]C + CC(=O)NC(N)C([O])=O             374.8
methoxy          COCOC(=O)C(N)NC(C)=O            [CH2]OC + CC(=O)NC(N)C([O])=O            374.9
methylsulfonyl   CC(=O)NC(N)C(=O)OCS(C)(=O)=O    CC(=O)NC(N)C([O])=O + [CH2]S(C)(=O)=O    377.7
ethyl            CCCOC(=O)C(N)NC(C)=O            [CH2]CC + CC(=O)NC(N)C([O])=O            383.2
aminomethyl      CC(=O)NC(N)C(=O)OCCN            CC(=O)NC(N)C([O])=O + [CH2]CN            384.6
tert-butyl       CC(=O)NC(N)C(=O)OCC(C)(C)C      CC(=O)NC(N)C([O])=O + [CH2]C(C)(C)C      388.6
acetoxy          CC(=O)NC(N)C(=O)OCOC(C)=O       CC(=O)NC(N)C([O])=O + [CH2]OC(C)=O       388.8
hydroxymethyl    CC(=O)NC(N)C(=O)OCCO            CC(=O)NC(N)C([O])=O + [CH2]CO            390.4
hydroxy          CC(=O)NC(N)C(=O)OCO             CC(=O)NC(N)C([O])=O + [CH2]O             393.5
fluoro           CC(=O)NC(N)C(=O)OCF             CC(=O)NC(N)C([O])=O + [CH2]F             395.7

substituent      molecule                     product                             bond dissociation enthalpy (kJ/mol)
bromo            C=Cc1cccc(CCBr)c1            C=Cc1c[c]ccc1 + [CH2]CBr            422.0
tert-butyl       C=Cc1cccc(CCC(C)(C)C)c1      C=Cc1c[c]ccc1 + [CH2]CC(C)(C)C      428.2
dimethylamino    C=Cc1cccc(CCN(C)C)c1         C=Cc1c[c]ccc1 + [CH2]CN(C)C         428.7
chloro           C=Cc1cccc(CCCl)c1            C=Cc1c[c]ccc1 + [CH2]CCl            429.5
mercapto         C=Cc1cccc(CCS)c1             C=Cc1c[c]ccc1 + [CH2]CS             429.9
isopropyl        C=Cc1cccc(CCC(C)C)c1         C=Cc1c[c]ccc1 + [CH2]CC(C)C         431.0
acetyl           C=Cc1cccc(CCC(C)=O)c1        C=Cc1c[c]ccc1 + [CH2]CC(C)=O        431.2
trifluoromethyl  C=Cc1cccc(CCC(F)(F)F)c1      C=Cc1c[c]ccc1 + [CH2]CC(F)(F)F      433.0
methoxy          C=Cc1cccc(CCOC)c1            C=Cc1c[c]ccc1 + [CH2]COC            433.5
ethynyl          C#CCCc1cccc(C=C)c1           C#CC[CH2] + C=Cc1c[c]ccc1           433.6
hydroxymethyl    C=Cc1cccc(CCCO)c1            C=Cc1c[c]ccc1 + [CH2]CCO            433.8
amino            C=Cc1cccc(CCN)c1             C=Cc1c[c]ccc1 + [CH2]CN             434.8
carbamoyl        C=Cc1cccc(CCC(N)=O)c1        C=Cc1c[c]ccc1 + [CH2]CC(N)=O        435.2
cyano            C=Cc1cccc(CCC#N)c1           C=Cc1c[c]ccc1 + [CH2]CC#N           435.7
acetoxy          C=Cc1cccc(CCOC(C)=O)c1       C=Cc1c[c]ccc1 + [CH2]COC(C)=O       435.8
hydroxy          C=Cc1cccc(CCO)c1             C=Cc1c[c]ccc1 + [CH2]CO             435.8
benzyl           C=Cc1cccc(CCCc2ccccc2)c1     C=Cc1c[c]ccc1 + [CH2]CCc1ccccc1     436.5
nitro            C=Cc1cccc(CC[N+](=O)[O-])c1  C=Cc1c[c]ccc1 + [CH2]C[N+](=O)[O-]  436.6
phenyl           C=Cc1cccc(CCc2ccccc2)c1      C=Cc1c[c]ccc1 + [CH2]Cc1ccccc1      438.7
acetamido        C=Cc1cccc(CCNC(C)=O)c1       C=Cc1c[c]ccc1 + [CH2]CNC(C)=O       439.5

substituent      molecule                         product                                 bond dissociation enthalpy (kJ/mol)
dimethylamino    C#CCC(=O)c1cccc(N(C)C)c1         C#C[CH2] + CN(C)c1cccc([C]=O)c1         298.4
aminomethyl      C#CCC(=O)c1cccc(CN)c1            C#C[CH2] + NCc1cccc([C]=O)c1            298.4
amino            C#CCC(=O)c1cccc(N)c1             C#C[CH2] + Nc1cccc([C]=O)c1             298.6
cyclopropyl      C#CCC(=O)c1cccc(C2CC2)c1         C#C[CH2] + O=[C]c1cccc(C2CC2)c1         298.6
ethyl            C#CCC(=O)c1cccc(CC)c1            C#C[CH2] + CCc1cccc([C]=O)c1            298.8
isopropyl        C#CCC(=O)c1cccc(C(C)C)c1         C#C[CH2] + CC(C)c1cccc([C]=O)c1         299.3
mercapto         C#CCC(=O)c1cccc(S)c1             C#C[CH2] + O=[C]c1cccc(S)c1             299.6
tert-butyl       C#CCC(=O)c1cccc(C(C)(C)C)c1      C#C[CH2] + CC(C)(C)c1cccc([C]=O)c1      299.7
hydroxy          C#CCC(=O)c1cccc(O)c1             C#C[CH2] + O=[C]c1cccc(O)c1             299.9
ethynyl          C#CCC(=O)c1cccc(C#C)c1           C#C[CH2] + C#Cc1cccc([C]=O)c1           300.1
fluoro           C#CCC(=O)c1cccc(F)c1             C#C[CH2] + O=[C]c1cccc(F)c1             300.2
bromo            C#CCC(=O)c1cccc(Br)c1            C#C[CH2] + O=[C]c1cccc(Br)c1            300.4
phenyl           C#CCC(=O)c1cccc(-c2ccccc2)c1     C#C[CH2] + O=[C]c1cccc(-c2ccccc2)c1     300.4
methoxycarbonyl  C#CCC(=O)c1cccc(C(=O)OC)c1       C#C[CH2] + COC(=O)c1cccc([C]=O)c1       300.6
acetyl           C#CCC(=O)c1cccc(C(C)=O)c1        C#C[CH2] + CC(=O)c1cccc([C]=O)c1        300.6
acetoxy          C#CCC(=O)c1cccc(OC(C)=O)c1       C#C[CH2] + CC(=O)Oc1cccc([C]=O)c1       301.0
carboxy          C#CCC(=O)c1cccc(C(=O)O)c1        C#C[CH2] + O=[C]c1cccc(C(=O)O)c1        301.1
benzyl           C#CCC(=O)c1cccc(Cc2ccccc2)c1     C#C[CH2] + O=[C]c1cccc(Cc2ccccc2)c1     302.0
nitro            C#CCC(=O)c1cccc([N+](=O)[O-])c1  C#C[CH2] + O=[C]c1cccc([N+](=O)[O-])c1  303.5
methylsulfonyl   C#CCC(=O)c1cccc(S(C)(=O)=O)c1    C#C[CH2] + CS(=O)(=O)c1cccc([C]=O)c1    304.4